Computed tautomers (isolated molecules, 298.15 K, ±0.5 kcal/mol):

| tautomer A | tautomer B | ΔH (A to B) (kcal/mol) | ΔG (A to B) (kcal/mol) |
| --- | --- | --- | --- |
| CC(=O)Oc1ccc(S)cn1 | C=C(O)OC1=NCC(=S)C=C1 | 42.7 | 44.1 |
| CC(=O)Oc1ccc(S)cn1 | C=C(O)Oc1ccc(S)cn1 | 20.9 | 22.0 |
| CC(=O)Oc1ccc(S)cn1 | CC(=O)OC1=NCC(=S)C=C1 | 22.5 | 22.9 |
| COCN(C)C(=O)CC#N | COCN(C)C(O)=CC#N | 11.7 | 12.0 |
| O=C(Cc1ccncc1)C(=O)Cc1cccs1 | O=C(C=C1C=CNC=C1)C(=O)Cc1cccs1 | 10.8 | 10.9 |
| O=C(Cc1ccncc1)C(=O)Cc1cccs1 | O=C(Cc1cccs1)C(O)=Cc1ccncc1 | 1.3 | 1.7 |
| O=C(Cc1ccncc1)C(=O)Cc1cccs1 | O=C(C=C1C=CNC=C1)C(O)=Cc1cccs1 | 8.7 | 9.3 |
| O=C(Cc1ccncc1)C(=O)Cc1cccs1 | OC(=Cc1ccncc1)C(O)=Cc1cccs1 | 10.6 | 10.9 |
| CC(=O)Oc1cnc(S)nc1 | C=C(O)Oc1cnc(=S)[nH]c1 | 33.6 | 34.1 |
| CC(=O)Oc1cnc(S)nc1 | CC(=O)Oc1cnc(=S)[nH]c1 | 8.5 | 8.7 |
| CC(=O)Oc1cnc(S)nc1 | C=C(O)Oc1cnc(S)nc1 | 24.9 | 25.2 |